**Geometry of C=C[C@@H]1CCN[C@H]2CCCCC[C@H]2C1, C13H23N (calculated, isolated molecules, Å, at the energy minimum)**

37
C13H23N
H -0.448 -3.342 2.038
H -1.804 2.115 -2.058
C 0.064 -2.496 2.507
H -0.350 3.035 -2.403
H -1.951 -1.400 0.889
C -0.376 -0.354 -1.557
H -1.766 -1.856 3.404
C -0.570 0.269 0.930
C -1.549 -0.688 1.614
H 1.790 3.022 -2.090
H -0.012 -1.217 -2.122
C 0.293 -0.370 -0.175
C 1.203 -2.068 1.585
N -1.341 1.389 0.392
H 1.873 0.095 -2.982
H 1.943 -2.870 1.568
H 0.477 -2.869 3.447
H 1.204 0.232 -0.246
C -0.079 0.900 -2.399
C -0.956 -1.410 2.823
C -0.583 2.391 -0.357
H -1.456 -0.477 -1.450
H 1.549 -2.038 -0.544
C -0.733 2.168 -1.858
H 1.713 -1.191 1.992
H -0.491 -0.660 3.470
H -1.823 1.834 1.160
C 0.741 -1.799 0.151
H -0.519 0.712 -3.386
H -0.072 -2.493 -0.088
H 0.129 0.625 1.704
C 2.179 2.079 -2.447
H 0.473 2.410 -0.062
H -2.401 -0.097 1.956
C 1.404 1.009 -2.626
H 3.237 2.035 -2.660
H -0.993 3.374 -0.118

Rotational constants (GHz): 1.232, 0.464, 0.387